## Tautomeric equilibria, computed (isolated molecules, 298.15 K, ±3 kJ/mol)

tautomer A,tautomer B,ΔH (A to B) (kJ/mol),ΔG (A to B) (kJ/mol),B at equilibrium (%)
CC(O)=CCC(N)CN,CC(=O)CCC(N)CN,-30.7,-33.3,>99
C=C(O)CCC(N)CN,CC(=O)CCC(N)CN,-43.6,-46.6,>99
CC(O)=NC(CCC#N)CCc1ccccc1,CC(=O)NC(CCC#N)CCc1ccccc1,-55.2,-54.7,>99
C=C(O)NC(CCC#N)CCc1ccccc1,CC(=O)NC(CCC#N)CCc1ccccc1,-109.5,-115.1,>99
CC(=O)NC(CC=C(N)O)CCc1ccccc1,CC(=O)NC(CCC(N)=O)CCc1ccccc1,-97.9,-96.0,>99
CC(O)=NC(CCC(N)=O)CCc1ccccc1,CC(=O)NC(CCC(N)=O)CCc1ccccc1,-54.5,-54.9,>99
C=C(O)NC(CCC(=N)O)CCc1ccccc1,CC(=O)NC(CCC(N)=O)CCc1ccccc1,-170.1,-170.3,>99
CC(O)=NC(CCC(=N)O)CCc1ccccc1,CC(=O)NC(CCC(N)=O)CCc1ccccc1,-124.3,-125.1,>99
C=C(O)NC(CCC1CC1)CC(N)=O,CC(=O)NC(CCC1CC1)CC(N)=O,-107.1,-112.6,>99
C=C(O)NC(C=C(N)O)CCC1CC1,CC(=O)NC(CCC1CC1)CC(N)=O,-200.9,-205.7,>99
CC(O)=NC(CCC1CC1)CC(=N)O,CC(=O)NC(CCC1CC1)CC(N)=O,-105.9,-112.5,>99
CC(=O)NC(CCC1CC1)CC(=N)O,CC(=O)NC(CCC1CC1)CC(N)=O,-48.2,-54.0,>99
CC(O)=NC(CCCl)Cc1ccccc1,CC(=O)NC(CCCl)Cc1ccccc1,-55.8,-56.4,>99
C=C(O)NC(CCCl)Cc1ccccc1,CC(=O)NC(CCCl)Cc1ccccc1,-109.7,-112.9,>99
C=C(O)NC(C=C(O)O)CCN(C)C,CC(=O)NC(CCN(C)C)CC(=O)O,-199.6,-205.8,>99
CC(O)=NC(CCN(C)C)CC(=O)O,CC(=O)NC(CCN(C)C)CC(=O)O,-52.7,-63.2,>99
CC(=O)NC(C=C(O)O)CCN(C)C,CC(=O)NC(CCN(C)C)CC(=O)O,-84.3,-88.7,>99
CC(O)=NC(C=C(O)O)CCN(C)C,CC(=O)NC(CCN(C)C)CC(=O)O,-155.9,-164.2,>99
C=C(O)NC(CCN)CCS(C)(=O)=O,CC(=O)NC(CCN)CCS(C)(=O)=O,-119.3,-117.3,>99
CC(O)=NC(CCN)CCS(C)(=O)=O,CC(=O)NC(CCN)CCS(C)(=O)=O,-49.6,-51.9,>99
CC(O)=NC(CCN)CN(C)C,CC(=O)NC(CCN)CN(C)C,-41.2,-42.0,>99
C=C(O)NC(CCN)CN(C)C,CC(=O)NC(CCN)CN(C)C,-94.4,-102.1,>99
CC(O)=NC(C=[N+]([O-])O)CCS,CC(=O)NC(CCS)C[N+](=O)[O-],-93.8,-97.0,>99
CC(O)=NC(CCS)C[N+](=O)[O-],CC(=O)NC(CCS)C[N+](=O)[O-],-48.1,-49.8,>99
C=C(O)NC(C=[N+]([O-])O)CCS,CC(=O)NC(CCS)C[N+](=O)[O-],-157.4,-158.0,>99
C=C(O)NC(CCS)C[N+](=O)[O-],CC(=O)NC(CCS)C[N+](=O)[O-],-109.0,-110.1,>99
CC(O)=NCC(CC=C(N)O)S(C)(=O)=O,CC(=O)NCC(CCC(N)=O)S(C)(=O)=O,-163.0,-164.1,>99
C=C(O)NCC(CCC(N)=O)S(C)(=O)=O,CC(=O)NCC(CCC(N)=O)S(C)(=O)=O,-129.6,-128.5,>99
CC(O)=NCC(CCC(=N)O)S(C)(=O)=O,CC(=O)NCC(CCC(N)=O)S(C)(=O)=O,-122.6,-125.7,>99
C=C(O)NCC(CCC(=N)O)S(C)(=O)=O,CC(=O)NCC(CCC(N)=O)S(C)(=O)=O,-180.6,-180.0,>99
CC(=O)NCC(CCC(=N)O)c1ccccc1,CC(=O)NCC(CCC(N)=O)c1ccccc1,-59.3,-57.7,>99
C=C(O)NCC(CCC(=N)O)c1ccccc1,CC(=O)NCC(CCC(N)=O)c1ccccc1,-166.6,-170.2,>99
C=C(O)NCC(CCC(N)=O)c1ccccc1,CC(=O)NCC(CCC(N)=O)c1ccccc1,-109.3,-110.9,>99
CC(=O)NCC(CC=C(N)O)c1ccccc1,CC(=O)NCC(CCC(N)=O)c1ccccc1,-97.3,-97.6,>99
C=C(O)NCC(CCO)c1ccccc1,CC(=O)NCC(CCO)c1ccccc1,-115.1,-112.7,>99
CC(O)=NCC(CCO)c1ccccc1,CC(=O)NCC(CCO)c1ccccc1,-66.5,-65.4,>99